**Conformers of CCc1cc(OC)nc(S(C)(=O)=O)n1, calculated (isolated molecules, atoms numbered as in the SMILES, hydrogens last, ±0.004 eV)**

conformer: shape | energy above the lowest (eV)
- 1: C1-C2-C3-C4 112°; C4-C5-O6-C7 -180°; N8-C9-S10-C11 -180° | 0.000
- 2: C1-C2-C3-C4 -113°; C4-C5-O6-C7 -179°; N8-C9-S10-C11 8° | 0.058